## Conformers, computed (isolated molecules, atoms numbered as in the SMILES, hydrogens last, machine-learned potential, ±0.4 kJ/mol)

### C=C(C)c1cc([N+](=O)[O-])no1

conformer	shape	relative energy (kJ/mol)
1	C1-C2-C4-C5 -180°; C5-C6-N7-O8 1°	0.0
2	C1-C2-C4-C5 0°; C5-C6-N7-O8 0°	3.6

### C=CCc1cc(-c2ccc(C(F)(F)F)cc2)no1

conformer	shape	relative energy (kJ/mol)
1	C1-C2-C3-C4 118°; C2-C3-C4-C5 -17°; C5-C6-C7-C8 13°; C9-C10-C11-F12 -152°	0.0
2	C1-C2-C3-C4 123°; C2-C3-C4-C5 -110°; C5-C6-C7-C8 -7°; C9-C10-C11-F12 121°	1.8
3	C1-C2-C3-C4 -2°; C2-C3-C4-C5 96°; C5-C6-C7-C8 -11°; C9-C10-C11-F12 31°	2.0
4	C1-C2-C3-C4 121°; C2-C3-C4-C5 -111°; C5-C6-C7-C8 -16°; C9-C10-C11-F12 -147°	2.0
5	C1-C2-C3-C4 -120°; C2-C3-C4-C5 -110°; C5-C6-C7-C8 -7°; C9-C10-C11-F12 -149°	2.6

### C=CCc1cc(C(=O)OC)on1

conformer	shape	relative energy (kJ/mol)
1	C1-C2-C3-C4 118°; C2-C3-C4-C5 -60°; C5-C6-C7-O8 -4°; C6-C7-O9-C10 -180°	0.0
2	C1-C2-C3-C4 8°; C2-C3-C4-C5 70°; C5-C6-C7-O8 2°; C6-C7-O9-C10 180°	1.4
3	C1-C2-C3-C4 -119°; C2-C3-C4-C5 57°; C5-C6-C7-O8 -179°; C6-C7-O9-C10 -180°	1.7
4	C1-C2-C3-C4 122°; C2-C3-C4-C5 63°; C5-C6-C7-O8 2°; C6-C7-O9-C10 180°	3.1

### C=CCc1cc(C2CCC2)on1

conformer	shape	relative energy (kJ/mol)
1	C1-C2-C3-C4 -119°; C2-C3-C4-C5 58°; C5-C6-C7-C8 126°	0.0
2	C1-C2-C3-C4 121°; C2-C3-C4-C5 -57°; C5-C6-C7-C8 1°	1.9
3	C1-C2-C3-C4 121°; C2-C3-C4-C5 61°; C5-C6-C7-C8 -123°	3.4
4	C1-C2-C3-C4 7°; C2-C3-C4-C5 68°; C5-C6-C7-C8 56°	5.2

### C=CCc1cc(CC(=O)O)no1

conformer	shape	relative energy (kJ/mol)
1	C1-C2-C3-C4 117°; C2-C3-C4-C5 -18°; C5-C6-C7-C8 -51°; C6-C7-C8-O9 13°; C7-C8-O10-H21 -178°	0.0
2	C1-C2-C3-C4 3°; C2-C3-C4-C5 -97°; C5-C6-C7-C8 55°; C6-C7-C8-O9 -7°; C7-C8-O10-H21 179°	1.3
3	C1-C2-C3-C4 1°; C2-C3-C4-C5 -101°; C5-C6-C7-C8 -51°; C6-C7-C8-O9 13°; C7-C8-O10-H21 -178°	1.5
4	C1-C2-C3-C4 -119°; C2-C3-C4-C5 -105°; C5-C6-C7-C8 53°; C6-C7-C8-O9 -15°; C7-C8-O10-H21 178°	1.9

### C=CCc1cc(CC(C)=O)on1

conformer	shape	relative energy (kJ/mol)
1	C1-C2-C3-C4 -118°; C2-C3-C4-C5 55°; C5-C6-C7-C8 -89°; C6-C7-C8-C9 -57°	0.0
2	C1-C2-C3-C4 119°; C2-C3-C4-C5 -59°; C5-C6-C7-C8 -91°; C6-C7-C8-C9 -65°	0.1
3	C1-C2-C3-C4 119°; C2-C3-C4-C5 -53°; C5-C6-C7-C8 83°; C6-C7-C8-C9 63°	0.2
4	C1-C2-C3-C4 118°; C2-C3-C4-C5 -59°; C5-C6-C7-C8 87°; C6-C7-C8-C9 69°	0.2
5	C1-C2-C3-C4 -8°; C2-C3-C4-C5 -68°; C5-C6-C7-C8 84°; C6-C7-C8-C9 61°	1.7